A distorted molecule, computed forces (eV/Å, ±0.009) and positions (Å). Atoms in the order of the SMILES, hydrogens last

COC(=O)C[C@@](O)(C#N)C(F)F

Energy above the relaxed shape: 1.90 eV

atom	Fx (eV/Å)	Fy (eV/Å)	Fz (eV/Å)	x (Å)	y (Å)	z (Å)
C1	4.32	1.80	10.13	2.60	-2.05	0.30
O2	-0.08	0.42	-1.13	1.42	-1.49	0.84
C3	-2.54	-0.23	2.65	1.05	-0.46	0.06
O4	0.42	0.75	-1.24	1.68	-0.04	-0.85
C5	1.79	1.51	0.09	-0.30	0.08	0.64
C6	1.73	-0.54	-3.75	-1.05	0.92	-0.32
O7	-1.36	-0.59	1.23	-0.27	2.00	-0.94
C8	-2.24	-3.99	-5.03	-1.46	0.01	-1.44
N9	2.01	4.34	5.17	-1.81	-0.75	-2.35
C10	-3.67	-1.74	-4.68	-2.23	1.58	0.26
F11	0.87	2.99	4.31	-1.87	2.25	1.24
F12	0.83	0.46	0.12	-3.17	0.62	0.64
H13	-0.66	0.87	-1.06	2.89	-2.87	1.03
H14	-1.76	-0.82	-0.48	3.51	-1.34	0.42
H15	-0.90	-2.79	-7.91	2.56	-2.39	-0.56
H16	-0.34	-1.19	0.43	-0.96	-0.67	0.98
H17	0.48	-0.51	0.10	-0.10	0.77	1.47
H18	0.42	-0.40	-0.12	0.59	1.65	-1.17
H19	0.68	-0.32	1.14	-2.75	2.17	-0.56

Bond to hydrogen, length, relaxed length, force on H away from its neighbour:
C1–H13 1.14 1.08 -1.48
C1–H14 1.16 1.08 -1.93
C1–H15 0.93 1.09 8.41
C5–H16 1.06 1.08 1.20
C5–H17 1.10 1.09 -0.16
O7–H18 0.96 0.98 0.55
C10–H19 1.14 1.08 -1.30